Computed conformers of C[C@@H](c1c(C(C)(C)C)ccc2scnc12)[C@@]1(N(C)C)CCS1 (isolated molecules, atoms numbered as in the SMILES, hydrogens last, ±0.004 eV):

| conformer | shape | relative energy (eV) |
| --- | --- | --- |
| 1 | C1-C2-C3-C4 -102°; C3-C4-C5-C6 53°; C1-C2-C16-N17 -157°; C2-C16-N17-C18 179° | 0.000 |
| 2 | C1-C2-C3-C4 -117°; C3-C4-C5-C6 -178°; C1-C2-C16-N17 105°; C2-C16-N17-C18 175° | 0.068 |
| 3 | C1-C2-C3-C4 -107°; C3-C4-C5-C6 53°; C1-C2-C16-N17 -166°; C2-C16-N17-C18 -55° | 0.181 |
| 4 | C1-C2-C3-C4 -110°; C3-C4-C5-C6 180°; C1-C2-C16-N17 -177°; C2-C16-N17-C18 -167° | 0.206 |
| 5 | C1-C2-C3-C4 -123°; C3-C4-C5-C6 170°; C1-C2-C16-N17 -66°; C2-C16-N17-C18 149° | 0.373 |